Conformers (computed, gas phase, atoms numbered as in the SMILES, hydrogens last, ±0.004 eV)

**C=CO[C@H](/C=C/C1CC1)C(C)=O**

conformer: shape | relative energy (eV)
1: C1-C2-O3-C4 -2°; C2-O3-C4-C5 -170°; O3-C4-C5-C6 136°; C5-C6-C7-C8 -17°; O3-C4-C10-C11 35° | 0.000
2: C1-C2-O3-C4 -2°; C2-O3-C4-C5 -170°; O3-C4-C5-C6 136°; C5-C6-C7-C8 20°; O3-C4-C10-C11 36° | 0.003
3: C1-C2-O3-C4 6°; C2-O3-C4-C5 -82°; O3-C4-C5-C6 -7°; C5-C6-C7-C8 90°; O3-C4-C10-C11 22° | 0.020
4: C1-C2-O3-C4 -3°; C2-O3-C4-C5 -167°; O3-C4-C5-C6 -151°; C5-C6-C7-C8 40°; O3-C4-C10-C11 32° | 0.039
5: C1-C2-O3-C4 2°; C2-O3-C4-C5 -74°; O3-C4-C5-C6 171°; C5-C6-C7-C8 93°; O3-C4-C10-C11 34° | 0.062

**CC#CC[C@H](C#CC)CC=O**

1: C3-C4-C5-C6 67°; C4-C5-C9-C10 -68°; C5-C9-C10-O11 -6° | 0.000
2: C3-C4-C5-C6 -175°; C4-C5-C9-C10 -166°; C5-C9-C10-O11 11° | 0.016
3: C3-C4-C5-C6 -174°; C4-C5-C9-C10 -176°; C5-C9-C10-O11 128° | 0.038
4: C3-C4-C5-C6 -62°; C4-C5-C9-C10 -71°; C5-C9-C10-O11 -6° | 0.046
5: C3-C4-C5-C6 -177°; C4-C5-C9-C10 63°; C5-C9-C10-O11 -5° | 0.048

**COCOC#C[C@H](C#N)OC(=O)c1nnsc1C(=O)OC(C)=O**

1: C1-O2-C3-O4 -68°; O2-C3-O4-C5 -59°; C6-C7-O10-C11 -90°; C7-O10-C11-O12 7°; O10-C11-C13-N14 -130° | 0.000
2: C1-O2-C3-O4 -67°; O2-C3-O4-C5 -57°; C6-C7-O10-C11 -89°; C7-O10-C11-O12 7°; O10-C11-C13-N14 -131° | 0.000
3: C1-O2-C3-O4 -68°; O2-C3-O4-C5 -65°; C6-C7-O10-C11 -81°; C7-O10-C11-O12 -3°; O10-C11-C13-N14 -17° | 0.008
4: C1-O2-C3-O4 71°; O2-C3-O4-C5 -171°; C6-C7-O10-C11 -159°; C7-O10-C11-O12 1°; O10-C11-C13-N14 -106° | 0.014
5: C1-O2-C3-O4 72°; O2-C3-O4-C5 -168°; C6-C7-O10-C11 -80°; C7-O10-C11-O12 -2°; O10-C11-C13-N14 13° | 0.042

**CN(c1ccc(/N=C/[C@H]2CCCCO2)c(B(O)O)c1)[Si](C)(C)C**

1: C1-N2-C3-C4 10°; C5-C6-N7-C8 -34°; N7-C8-C9-C10 85°; C6-C15-B16-O17 5°; C15-B16-O17-H39 0°; C8 on C9 equatorial; hydrogen bond O17-H···N7 1.88 Å | 0.000
2: C1-N2-C3-C4 -164°; C5-C6-N7-C8 -31°; N7-C8-C9-C10 24°; C6-C15-B16-O17 5°; C15-B16-O17-H39 -1°; C8 on C9 axial; hydrogen bond O17-H···N7 1.86 Å | 0.046
3: C1-N2-C3-C4 164°; C5-C6-N7-C8 29°; N7-C8-C9-C10 12°; C6-C15-B16-O17 -5°; C15-B16-O17-H39 1°; C8 on C9 axial; hydrogen bond O17-H···N7 1.85 Å | 0.068
4: C1-N2-C3-C4 -6°; C5-C6-N7-C8 -35°; N7-C8-C9-C10 -52°; C6-C15-B16-O17 -178°; C15-B16-O17-H39 -179°; C8 on C9 equatorial; hydrogen bond O18-H···N7 1.90 Å | 0.129
5: C1-N2-C3-C4 -160°; C5-C6-N7-C8 -55°; N7-C8-C9-C10 -124°; C6-C15-B16-O17 -30°; C15-B16-O17-H39 178°; C8 on C9 equatorial | 0.652

**CN(c1ccc(/N=C\[C@H]2CCCCO2)c(B(O)O)c1)[Si](C)(C)C**

1: C1-N2-C3-C4 165°; C5-C6-N7-C8 40°; N7-C8-C9-C10 144°; C6-C15-B16-O17 -7°; C15-B16-O17-H39 1°; C8 on C9 axial; hydrogen bond O17-H···N7 1.86 Å | 0.000
2: C1-N2-C3-C4 -15°; C5-C6-N7-C8 -49°; N7-C8-C9-C10 -151°; C6-C15-B16-O17 8°; C15-B16-O17-H39 0°; C8 on C9 axial; hydrogen bond O17-H···N7 1.90 Å | 0.014
3: C1-N2-C3-C4 -9°; C5-C6-N7-C8 55°; N7-C8-C9-C10 59°; C6-C15-B16-O17 -8°; C15-B16-O17-H39 1°; hydrogen bond O17-H···N7 1.91 Å | 0.132
4: C1-N2-C3-C4 -163°; C5-C6-N7-C8 -47°; N7-C8-C9-C10 105°; C6-C15-B16-O17 8°; C15-B16-O17-H39 -2°; hydrogen bond O17-H···N7 1.89 Å | 0.149
5: C1-N2-C3-C4 -161°; C5-C6-N7-C8 -91°; N7-C8-C9-C10 138°; C6-C15-B16-O17 136°; C15-B16-O17-H39 176°; hydrogen bond O18-H···O14 1.83 Å | 0.298

**N#Cc1ccc(CC(=N)F)cc1**

1: C5-C6-C7-C8 -102°; C6-C7-C8-N9 -110° | 0.000
2: C5-C6-C7-C8 -84°; C6-C7-C8-N9 0° | 0.041
3: C5-C6-C7-C8 -88°; C6-C7-C8-N9 -115° | 0.103
4: C5-C6-C7-C8 -105°; C6-C7-C8-N9 -117° | 0.107